**Proton affinities, computed (isolated molecules, 298.15 K, ±2 kJ/mol)**

C=CC(NC=C[N+](=O)[O-])P(C)C:

ion formed	atom	proton affinity (kJ/mol)
C=CC(NC=C[N+](=O)[O-])[PH+](C)C	P	922.0
C=CC([NH2+]C=C[N+](=O)[O-])P(C)C	N	849.2

C=CC(NC=C[SiH3])C(C)C:

ion formed	atom	proton affinity (kJ/mol)
C=CC([NH2+]C=C[SiH3])C(C)C	N	916.5

C=CC(NC=C[SiH3])[N+](=O)[O-]:

ion formed	atom	proton affinity (kJ/mol)
C=CC([NH2+]C=C[SiH3])[N+](=O)[O-]	N	839.8

C=CC(NC=Cc1ccc(Cl)cc1)c1cccs1:

ion formed	atom	proton affinity (kJ/mol)
C=CC([NH2+]C=Cc1ccc(Cl)cc1)c1cccs1	N	922.5

C=CC(NC=Cc1ccc(OC)cc1)C(C)C:

ion formed	atom	proton affinity (kJ/mol)
C=CC([NH2+]C=Cc1ccc(OC)cc1)C(C)C	N	951.6
C=CC(NC=Cc1ccc([OH+]C)cc1)C(C)C	O	820.2

C=CC(O)NC=CC1CC1:

ion formed	atom	proton affinity (kJ/mol)
C=CC(O)[NH2+]C=CC1CC1	N	918.0

C=CC(S)NC=CCO:

ion formed	atom	proton affinity (kJ/mol)
C=CC(S)[NH2+]C=CCO	N	937.5

C=CC(S)NC=Cc1ccco1:

ion formed	atom	proton affinity (kJ/mol)
C=CC(S)[NH2+]C=Cc1ccco1	N	918.5

C=CC([SiH3])NC=C[Si](C)(C)C:

ion formed	atom	proton affinity (kJ/mol)
C=CC([SiH3])[NH2+]C=C[Si](C)(C)C	N	918.7

C=CC=CNC(C=C)CO:

ion formed	atom	proton affinity (kJ/mol)
C=CC=C[NH2+]C(C=C)CO	N	931.4

C=CC=CNC(C=C)OC(C)=O:

ion formed	atom	proton affinity (kJ/mol)
C=CC=C[NH2+]C(C=C)OC(C)=O	N	909.0

C=CCNC=CB(O)O:

ion formed	atom	proton affinity (kJ/mol)
C=CC[NH2+]C=CB(O)O	N	919.9
C=CCNC=CB(O)[OH2+]	O	812.3